**Geometry and vibrations of OB(O)/C(=N\[C@@H]1CCC[C@@]2(C(F)(F)F)SCC[C@@H]12)n1cncn1, C12H16BF3N4O2S (computed, gas phase, Å, at the energy minimum)**

39
OB(O)/C(=N\[C@@H]1CCC[C@@]2(C(F)(F)F)SCC[C@@H]12)n1cncn1
C -1.344 -0.334 3.326
H -3.333 2.355 0.377
F -2.227 3.659 2.204
C -1.675 1.475 1.447
H 0.456 1.084 1.515
N 3.066 -2.840 -1.976
N 1.037 -0.416 -0.415
H -2.957 0.702 -0.041
H -2.284 1.911 -1.929
C -0.444 0.548 1.207
H -1.762 -1.193 3.845
C 1.268 -1.319 -1.276
H -1.169 -1.456 1.516
H -1.067 -0.471 -0.582
N 4.766 -1.968 -0.781
N 2.634 -1.771 -1.257
H 3.566 -0.419 0.093
O 0.674 -3.068 -3.101
C 4.342 -2.915 -1.657
C -1.208 2.821 1.999
S -2.713 0.684 2.727
F -0.553 2.692 3.159
F -0.362 3.442 1.158
H -1.405 -1.919 -3.239
H 0.464 2.140 -0.791
H -0.729 0.238 4.018
H -1.576 3.224 -1.015
C -0.587 -0.712 2.065
H 1.594 -3.323 -2.898
B 0.304 -2.002 -2.374
H 0.390 -1.144 2.286
O -0.922 -1.444 -2.557
H 4.983 -3.675 -2.068
C -0.270 0.206 -0.274
C -0.322 1.466 -1.133
C -1.700 2.143 -1.039
C -2.509 1.671 0.176
H -0.099 1.200 -2.165
C 3.672 -1.272 -0.551

Frequencies (harmonic, cm-1): 20, 32, 43, 46, 71, 76, 93, 131, 149, 159, 194, 196, 207, 246, 258, 271, 291, 301, 328, 352, 368, 389, 394, 397, 450, 469, 499, 529, 544, 556, 578, 604, 605, 629, 651, 682, 699, 714, 727, 748, 808, 856, 857, 878, 897, 900, 910, 916, 922, 970, 978, 990, 991, 1023, 1040, 1053, 1062, 1076, 1107, 1122, 1138, 1158, 1161, 1168, 1177, 1186, 1201, 1209, 1233, 1242, 1253, 1283, 1292, 1297, 1304, 1320, 1321, 1327, 1361, 1369, 1375, 1380, 1384, 1388, 1408, 1411, 1437, 1480, 1484, 1494, 1495, 1504, 1518, 1548, 1686, 3038, 3056, 3057, 3059, 3066, 3071, 3081, 3097, 3099, 3107, 3120, 3133, 3274, 3300, 3517, 3837
Zero-point energy: 789 kJ/mol
Entropy at 298.15 K (vibrations below 60 cm^-1 counted as 60): 617.8 J/(mol K)
Rotational constants (GHz): 0.458, 0.132, 0.125